Calculated bond dissociation enthalpies of CC(=O)OCOC(C)=S (isolated molecules, 298.15 K, machine-learned potential, ±0.5 kcal/mol)

bond: radicals formed | bond dissociation enthalpy (kcal/mol)
C-H: CC(=O)O[CH]OC(C)=S + [H] (hydrogen atom) | 100.3
C-H: [CH2]C(=O)OCOC(C)=S + [H] (hydrogen atom) | 98.5
C-C: [CH3] (methyl radical) + CC(=S)OCO[C]=O | 95.1
C-O: C[C]=O (acetyl radical) + CC(=S)OC[O] | 92.2
C-O: CC(=O)OC[O] + C[C]=S | 91.3
C-C: CC(=O)OCO[C]=S + [CH3] (methyl radical) | 91.0
C-H: [CH2]C(=S)OCOC(C)=O + [H] (hydrogen atom) | 90.9
C-O: CC([O])=O + [CH2]OC(C)=S | 89.0
C-O: [CH2]OC(C)=O + CC([O])=S | 64.5